**Geometry and vibrations, calculated (isolated molecules, Å, at the energy minimum)**

Cc1ccc(C2=C[C@@H](c3ccco3)C2)cc1, C15H14O:

30
Cc1ccc(C2=C[C@@H](c3ccco3)C2)cc1
C -1.023 3.242 -0.732
C -0.423 -5.128 -0.604
C -0.042 1.207 0.130
H 1.584 -1.480 0.440
H 2.342 3.508 -0.617
H -1.903 3.810 -1.006
C 0.887 -1.096 1.184
H -2.260 -0.931 0.766
H 0.218 5.217 -2.516
O 0.374 -4.390 1.346
C 0.383 5.211 -1.438
C -0.310 -2.071 1.486
H -2.153 1.529 -0.124
H 1.436 -0.760 2.064
C 0.290 -5.453 0.500
H -0.647 -5.778 -1.431
H 0.778 -6.352 0.827
H 1.379 5.607 -1.251
C 1.218 1.785 -0.015
C -1.165 1.957 -0.237
C 0.240 3.824 -0.881
H -1.391 -3.150 -1.106
C -0.306 -3.361 0.761
C -0.815 -3.759 -0.433
H -0.444 -2.248 2.554
C -0.168 -0.141 0.663
H -0.343 5.890 -0.991
C 1.355 3.076 -0.515
C -1.189 -0.985 0.908
H 2.097 1.219 0.266

Harmonic vibrations (cm^-1): 7, 32, 36, 42, 93, 107, 147, 210, 247, 293, 322, 390, 409, 421, 436, 487, 532, 611, 624, 648, 652, 696, 728, 746, 808, 817, 827, 847, 855, 876, 887, 898, 920, 963, 965, 978, 985, 1007, 1020, 1030, 1038, 1064, 1074, 1104, 1113, 1128, 1166, 1188, 1200, 1206, 1214, 1242, 1257, 1267, 1304, 1328, 1346, 1358, 1417, 1429, 1441, 1476, 1495, 1501, 1548, 1550, 1613, 1638, 1656, 1673, 3039, 3054, 3059, 3105, 3112, 3128, 3168, 3170, 3186, 3188, 3192, 3256, 3267, 3290
Zero-point energy: 645 kJ/mol
Entropy at 298.15 K (vibrations below 60 cm^-1 counted as 60): 498.4 J/(mol K)
Rotational constants (GHz): 1.990, 0.198, 0.194

Cc1ccc([C@@H]2C=C(C(=O)O)C2)cc1, C12H12O2:

26
Cc1ccc([C@@H]2C=C(C(=O)O)C2)cc1
C -1.904 -0.821 -0.783
H -1.824 1.725 -2.995
C -0.709 -0.579 -0.121
C -2.326 -0.001 -1.831
C 2.264 -0.406 0.598
H -4.392 -0.598 -1.875
O 3.552 -1.899 2.760
H -0.402 -1.231 0.688
H -3.954 0.590 -3.104
H -3.468 -1.092 -3.287
C 1.382 0.778 0.251
C -3.607 -0.288 -2.563
H 0.278 0.873 2.204
H 1.927 1.580 -0.249
H 3.875 -2.265 3.593
C -1.516 1.072 -2.189
H 2.764 -1.148 -0.009
H 1.694 1.950 2.165
H -2.520 -1.659 -0.482
C 2.765 -0.854 3.093
C 2.187 -0.192 1.921
O 2.568 -0.518 4.234
C -0.317 1.318 -1.525
H 0.297 2.160 -1.821
C 1.282 1.009 1.807
C 0.103 0.498 -0.483

Harmonic vibrations (cm^-1): 12, 29, 44, 53, 106, 150, 194, 224, 257, 334, 359, 381, 414, 446, 517, 542, 560, 583, 647, 684, 712, 731, 776, 817, 830, 854, 887, 926, 941, 961, 972, 986, 1006, 1018, 1040, 1065, 1105, 1116, 1130, 1192, 1202, 1207, 1219, 1226, 1243, 1295, 1303, 1334, 1364, 1408, 1418, 1445, 1481, 1496, 1502, 1555, 1623, 1652, 1666, 1798, 3039, 3065, 3070, 3105, 3128, 3129, 3163, 3166, 3180, 3183, 3211, 3777
Zero-point energy: 552 kJ/mol
Entropy at 298.15 K (vibrations below 60 cm^-1 counted as 60): 477.9 J/(mol K)
Rotational constants (GHz): 2.082, 0.287, 0.274

Cc1ccc([C@@H]2C=C(c3ccc(F)cc3)C2)cc1, C17H15F:

33
Cc1ccc([C@@H]2C=C(c3ccc(F)cc3)C2)cc1
H -3.529 -1.306 -0.920
H -4.736 2.459 2.587
H 4.883 1.781 -2.426
H 0.674 -2.330 0.458
C -1.434 0.363 1.136
C -2.370 0.944 1.978
H -0.103 1.016 -1.365
H 5.691 -1.529 0.142
H 0.062 -0.120 -2.729
C 0.084 -0.022 -1.643
C -4.743 1.375 2.706
C -0.822 -1.044 -0.864
H -0.378 0.538 1.302
C 5.388 0.150 -1.146
C 1.253 -0.683 -0.942
C -3.196 -0.672 -0.107
C -4.135 -0.089 0.741
H 3.258 -2.043 0.261
C 3.607 -1.203 -0.325
H -1.310 -1.758 -1.530
H 2.443 1.279 -2.313
H -2.037 1.573 2.794
C 4.964 -0.928 -0.385
H -4.518 1.160 3.750
F 6.702 0.420 -1.205
C 3.150 0.662 -1.774
C 2.681 -0.412 -1.015
H -5.189 -0.278 0.582
H -5.750 1.020 2.495
C -1.835 -0.452 0.073
C 4.508 0.952 -1.845
C 0.476 -1.551 -0.267
C -3.739 0.729 1.793

Harmonic vibrations (cm^-1): 23, 24, 27, 33, 94, 104, 110, 206, 217, 232, 299, 349, 361, 392, 407, 414, 419, 453, 474, 526, 544, 554, 622, 642, 651, 704, 731, 736, 815, 828, 829, 832, 846, 854, 862, 916, 924, 958, 961, 973, 977, 986, 1006, 1017, 1032, 1040, 1065, 1070, 1110, 1111, 1129, 1174, 1193, 1201, 1206, 1225, 1240, 1259, 1264, 1293, 1311, 1319, 1334, 1338, 1367, 1418, 1443, 1444, 1477, 1494, 1504, 1546, 1554, 1622, 1632, 1651, 1665, 1672, 3038, 3046, 3054, 3102, 3102, 3125, 3161, 3164, 3177, 3182, 3186, 3186, 3189, 3215, 3216
Zero-point energy: 703 kJ/mol
Entropy at 298.15 K (vibrations below 60 cm^-1 counted as 60): 527.1 J/(mol K)
Rotational constants (GHz): 1.380, 0.145, 0.140

ClC1=C[C@@H](Oc2ccccc2)C1, C10H9ClO:

21
ClC1=C[C@@H](Oc2ccccc2)C1
C -0.269 -0.778 0.263
C 0.683 1.853 -2.808
C -0.211 -2.136 0.579
Cl 1.597 2.750 -3.936
C -0.399 1.077 -2.916
H -0.226 -2.855 -0.227
C -0.181 -0.240 2.605
C -0.123 -1.587 2.927
H -0.097 -3.587 2.139
C 0.837 1.741 -1.315
O -0.332 -0.486 -1.068
H -1.019 0.739 -3.729
C -0.254 0.177 1.275
C -0.462 0.872 -1.424
H -0.292 1.232 1.049
H -0.067 -1.900 3.959
H 0.751 2.672 -0.755
C -0.138 -2.533 1.903
H -0.168 0.504 3.388
H 1.700 1.171 -0.978
H -1.332 1.313 -0.932

Harmonic vibrations (cm^-1): 34, 64, 93, 160, 232, 270, 304, 387, 412, 420, 506, 517, 537, 613, 622, 703, 765, 779, 832, 853, 857, 900, 917, 978, 993, 997, 1012, 1020, 1046, 1078, 1104, 1140, 1168, 1172, 1193, 1201, 1229, 1276, 1295, 1330, 1359, 1372, 1476, 1492, 1533, 1635, 1638, 1653, 3045, 3068, 3132, 3185, 3192, 3206, 3213, 3218, 3247
Zero-point energy: 429 kJ/mol
Entropy at 298.15 K (vibrations below 60 cm^-1 counted as 60): 421.6 J/(mol K)
Rotational constants (GHz): 2.927, 0.331, 0.314